## Enthalpies of isomers (calculated, gas phase, 298.15 K)

### C6H9N (±0.007 eV)

{"isomer": "C[C@@H]1CC[C@H]1C#N", "relative_enthalpy_ev": 0.000}
{"isomer": "C[C@@H]1CC[C@@H]1C#N", "relative_enthalpy_ev": 0.029}

### C21H29NO2 (±0.04 eV)

{"isomer": "O=C[C@@H]1CC[C@@H](NC(=O)c2ccccc2)[C@@H]2CCCCCC[C@@H]2C1", "relative_enthalpy_ev": 0.000}
{"isomer": "CCOC(C)(C)[C@@H]1OCCC[C@H]1[C@@H](C)c1cnc2ccccc2c1", "relative_enthalpy_ev": 0.321}

### C11H13NO4 (±0.03 eV)

{"isomer": "COC(=O)N[C@@H](Cc1ccccc1)C(=O)O", "relative_enthalpy_ev": 0.000}
{"isomer": "C[C@@H](CC(=O)O)OC(=O)Cc1ccncc1", "relative_enthalpy_ev": 0.310}
{"isomer": "CC(=O)NCOC(=O)c1cccc(CO)c1", "relative_enthalpy_ev": 0.446}
{"isomer": "COC(=O)COC(=O)NCc1ccccc1", "relative_enthalpy_ev": 0.540}
{"isomer": "CN(C)COC(=O)c1cccc(C(=O)O)c1", "relative_enthalpy_ev": 0.555}
{"isomer": "COC(=O)c1cccc(CN)c1OC(C)=O", "relative_enthalpy_ev": 0.766}
{"isomer": "COC(=O)[C@@H](NC(=O)c1ccccc1)OC", "relative_enthalpy_ev": 1.091}
{"isomer": "C=C[C@@H]1OC[C@@H](C(C)=O)[C@H](C#N)[C@H]1C(=O)O", "relative_enthalpy_ev": 1.747}

### C7H11NO3 (±0.02 eV)

{"isomer": "CC(=O)N[C@@H]1CC[C@H]1C(=O)O", "relative_enthalpy_ev": 0.000}
{"isomer": "CC(=O)CN(C)C(=O)CC=O", "relative_enthalpy_ev": 0.735}
{"isomer": "CC(=O)OC/C=C/C(=O)CN", "relative_enthalpy_ev": 0.953}
{"isomer": "CO[C@@](O)(C#N)CCC(C)=O", "relative_enthalpy_ev": 1.079}
{"isomer": "C=C[C@@H](OC(C)=N)C(=O)OC", "relative_enthalpy_ev": 1.240}
{"isomer": "COC/N=C/C=C/CC(=O)O", "relative_enthalpy_ev": 1.498}
{"isomer": "NCOCOCc1ccco1", "relative_enthalpy_ev": 1.989}
{"isomer": "O=C(C[C@@H]1CO1)NC[C@H]1CO1", "relative_enthalpy_ev": 2.572}